## Reaction energies, computed (isolated molecules, 298.15 K, ±0.9 kcal/mol)

{"reaction": "CS(=O)(=O)c1ccc2cc(CO)oc2c1Cl + hydrogen chloride, Cl ⇌ CS(=O)(=O)c1ccc2cc(CO)oc2c1 + chlorine, ClCl", "type": "reverse of the chlorination of the aromatic ring", "delta_h_kcal_per_mol": 24.0}
{"reaction": "CS(=O)(=O)c1cc(Cl)c2cc(CO)oc2c1 + hydrogen chloride, Cl ⇌ CS(=O)(=O)c1ccc2cc(CO)oc2c1 + chlorine, ClCl", "type": "reverse of the chlorination of the aromatic ring", "delta_h_kcal_per_mol": 28.6}
{"reaction": "O=S(=O)(CCl)c1ccc2cc(F)oc2c1 + hydrogen chloride, Cl ⇌ CS(=O)(=O)c1ccc2cc(F)oc2c1 + chlorine, ClCl", "type": "reverse of the chlorination of a saturated carbon", "delta_h_kcal_per_mol": 23.3}
{"reaction": "CS(=O)(=O)c1cc(Cl)c2cc(F)oc2c1 + hydrogen chloride, Cl ⇌ CS(=O)(=O)c1ccc2cc(F)oc2c1 + chlorine, ClCl", "type": "reverse of the chlorination of the aromatic ring", "delta_h_kcal_per_mol": 28.3}
{"reaction": "O=S(=O)(CCl)c1ccc2cc(O)oc2c1 + hydrogen chloride, Cl ⇌ CS(=O)(=O)c1ccc2cc(O)oc2c1 + chlorine, ClCl", "type": "reverse of the chlorination of a saturated carbon", "delta_h_kcal_per_mol": 23.5}
{"reaction": "CS(=O)(=O)c1cc([N+](=O)[O-])c2cc(O)oc2c1 + water, O ⇌ CS(=O)(=O)c1ccc2cc(O)oc2c1 + nitric acid, O[N+](=O)[O-]", "type": "reverse of the nitration of the aromatic ring with nitric acid", "delta_h_kcal_per_mol": 28.6}
{"reaction": "CS(=O)(=O)c1cc2cc([N+](=O)[O-])c(S(C)(=O)=O)cc2o1 + water, O ⇌ CS(=O)(=O)c1ccc2cc(S(C)(=O)=O)oc2c1 + nitric acid, O[N+](=O)[O-]", "type": "reverse of the nitration of the aromatic ring with nitric acid", "delta_h_kcal_per_mol": 21.7}
{"reaction": "CS(=O)(=O)c1cc2cc(Cl)c(S(C)(=O)=O)cc2o1 + hydrogen chloride, Cl ⇌ CS(=O)(=O)c1ccc2cc(S(C)(=O)=O)oc2c1 + chlorine, ClCl", "type": "reverse of the chlorination of the aromatic ring", "delta_h_kcal_per_mol": 24.4}